## Conformers, computed (gas phase, atoms numbered as in the SMILES, hydrogens last, ±0.1 kcal/mol)

### C=CNCS[C@H]1CO[C@H]([C@H](C)OCC)N1C#N

conformer: shape | ΔE (kcal/mol)
1: C1-C2-N3-C4 151°; C2-N3-C4-S5 146°; N3-C4-S5-C6 -53°; C4-S5-C6-C7 166°; O8-C9-C10-C11 58° | 0.00
2: C1-C2-N3-C4 -12°; C2-N3-C4-S5 -68°; N3-C4-S5-C6 -94°; C4-S5-C6-C7 -65°; O8-C9-C10-C11 61° | 0.08
3: C1-C2-N3-C4 14°; C2-N3-C4-S5 174°; N3-C4-S5-C6 86°; C4-S5-C6-C7 -57°; O8-C9-C10-C11 57° | 0.21
4: C1-C2-N3-C4 -152°; C2-N3-C4-S5 57°; N3-C4-S5-C6 72°; C4-S5-C6-C7 173°; O8-C9-C10-C11 62° | 0.23
5: C1-C2-N3-C4 9°; C2-N3-C4-S5 -175°; N3-C4-S5-C6 59°; C4-S5-C6-C7 139°; O8-C9-C10-C11 60° | 0.69

### C=CNCS[C@H]1CO[C@@H]([C@H](C)OCC)N1C#N

1: C1-C2-N3-C4 -12°; C2-N3-C4-S5 -65°; N3-C4-S5-C6 -73°; C4-S5-C6-C7 -59°; O8-C9-C10-C11 -174°; hydrogen bond N3-H···O12 2.16 Å | 0.00
2: C1-C2-N3-C4 -12°; C2-N3-C4-S5 -65°; N3-C4-S5-C6 -70°; C4-S5-C6-C7 -58°; O8-C9-C10-C11 -176°; hydrogen bond N3-H···O12 2.09 Å | 0.01
3: C1-C2-N3-C4 -2°; C2-N3-C4-S5 -69°; N3-C4-S5-C6 -51°; C4-S5-C6-C7 -168°; O8-C9-C10-C11 -64° | 2.07
4: C1-C2-N3-C4 154°; C2-N3-C4-S5 -56°; N3-C4-S5-C6 -45°; C4-S5-C6-C7 175°; O8-C9-C10-C11 179° | 3.19
5: C1-C2-N3-C4 -13°; C2-N3-C4-S5 -178°; N3-C4-S5-C6 -74°; C4-S5-C6-C7 85°; O8-C9-C10-C11 -59° | 4.62

### C=CNCS[C@H]1CO[C@@H]([C@@H](C)OCC)N1C#N

1: C1-C2-N3-C4 10°; C2-N3-C4-S5 -179°; N3-C4-S5-C6 62°; C4-S5-C6-C7 145°; O8-C9-C10-C11 -58° | 0.00
2: C1-C2-N3-C4 141°; C2-N3-C4-S5 -67°; N3-C4-S5-C6 -87°; C4-S5-C6-C7 -68°; O8-C9-C10-C11 -62° | 0.59
3: C1-C2-N3-C4 11°; C2-N3-C4-S5 -177°; N3-C4-S5-C6 -98°; C4-S5-C6-C7 -73°; O8-C9-C10-C11 -69° | 1.23
4: C1-C2-N3-C4 -12°; C2-N3-C4-S5 179°; N3-C4-S5-C6 -68°; C4-S5-C6-C7 -175°; O8-C9-C10-C11 63° | 3.03
5: C1-C2-N3-C4 -149°; C2-N3-C4-S5 -69°; N3-C4-S5-C6 -61°; C4-S5-C6-C7 100°; O8-C9-C10-C11 -58° | 4.16